Geometry and vibrations (computed, isolated molecules, Å, at the energy minimum):

**CN(C)[C@@H]1CC[C@H]1O, C6H13NO**

21
CN(C)[C@@H]1CC[C@H]1O C6H13NO
N -0.51 1.03 -0.35
H 1.15 2.12 -1.10
C 0.32 -1.28 -1.10
H -1.15 1.28 1.63
H -0.45 2.65 -1.66
H -0.35 -3.22 -0.12
H 1.20 -1.31 -1.73
H 0.26 1.15 -2.29
C -0.41 -1.20 0.90
H 0.77 -1.21 2.43
H 0.30 2.21 1.22
C -0.67 1.85 0.84
C 0.24 -0.16 -0.03
C 0.22 -2.31 0.05
C 0.15 1.78 -1.40
O -0.18 -1.16 2.29
H -1.49 -1.17 0.77
H 1.21 -2.57 0.42
H -1.29 2.71 0.60
H -0.58 -1.27 -1.71
H 1.25 0.07 0.34

Vibrational wavenumbers, cm⁻¹: 86, 135, 181, 236, 261, 269, 304, 326, 374, 422, 491, 522, 606, 788, 811, 926, 943, 961, 1033, 1066, 1072, 1089, 1120, 1130, 1161, 1185, 1207, 1228, 1242, 1260, 1267, 1288, 1323, 1336, 1392, 1438, 1443, 1473, 1486, 1492, 1502, 1506, 1510, 1520, 2882, 2934, 2940, 3058, 3076, 3078, 3082, 3095, 3125, 3133, 3136, 3144, 3835
Zero-point energy: 496.0 kJ/mol
Entropy at 298.15 K (vibrations below 60 cm^-1 counted as 60): 379.0 J/(mol K)
Rotational constants (GHz): 3.076, 1.653, 1.156

**CC(=O)[C@@H]1C[C@@H](C(F)(F)F)OC1=O, C7H7F3O3**

20
CC(=O)[C@@H]1C[C@@H](C(F)(F)F)OC1=O C7H7F3O3
H 0.13 -0.46 1.28
F 2.30 -2.05 -2.22
O -1.92 -1.43 -0.40
C 1.07 -0.17 -1.51
C -0.25 0.15 0.46
C 2.21 -1.14 -1.26
C -0.90 -0.82 -0.52
H -2.74 -0.31 1.59
H 1.26 0.32 -2.46
H 0.49 1.76 -0.73
C -2.26 0.57 2.01
O -0.14 -0.92 -1.64
C 0.85 0.81 -0.35
H -2.99 1.32 2.28
F 3.36 -0.47 -1.20
H 1.76 0.98 0.21
C -1.29 1.13 1.01
F 2.05 -1.78 -0.10
H -1.71 0.25 2.90
O -1.31 2.28 0.64

Vibrational wavenumbers, cm⁻¹: 48, 56, 70, 83, 141, 166, 200, 252, 274, 304, 374, 416, 480, 536, 544, 572, 582, 621, 654, 716, 793, 797, 833, 932, 961, 983, 1020, 1056, 1082, 1127, 1168, 1174, 1203, 1216, 1235, 1262, 1310, 1317, 1347, 1373, 1402, 1438, 1476, 1485, 1510, 1782, 1853, 3045, 3076, 3096, 3120, 3123, 3154, 3170
Zero-point energy: 370.9 kJ/mol
Entropy at 298.15 K (vibrations below 60 cm^-1 counted as 60): 457.7 J/(mol K)
Rotational constants (GHz): 1.633, 0.501, 0.448

**CC(=O)[C@@H]1C[C@H](C(F)(F)F)OC1=O, C7H7F3O3**

20
CC(=O)[C@@H]1C[C@H](C(F)(F)F)OC1=O C7H7F3O3
O -1.20 2.02 -0.77
H 1.79 1.28 -2.82
C -0.67 1.20 -0.09
H 1.43 1.05 -0.30
F -0.41 -2.02 3.05
H 0.32 0.40 2.53
F -2.00 -1.70 1.62
C 0.57 -0.71 0.66
H 1.56 -0.99 1.01
F -1.91 -0.52 3.41
C -0.28 -0.09 1.77
H 0.08 -1.60 0.25
C 0.55 -0.15 -1.84
O 0.36 -1.32 -2.06
O -1.12 0.89 1.15
C 0.58 0.37 -0.40
C -1.17 -1.09 2.47
H 0.08 1.69 -2.80
H 0.67 0.41 -3.90
C 0.78 0.87 -2.92

Vibrational wavenumbers, cm⁻¹: 32, 49, 64, 94, 140, 169, 200, 247, 274, 293, 363, 412, 474, 522, 543, 564, 594, 622, 662, 710, 739, 798, 855, 944, 963, 973, 1019, 1071, 1110, 1128, 1176, 1183, 1202, 1224, 1232, 1261, 1313, 1330, 1362, 1365, 1402, 1444, 1476, 1486, 1512, 1784, 1852, 3045, 3057, 3081, 3094, 3121, 3157, 3171
Zero-point energy: 370.6 kJ/mol
Entropy at 298.15 K (vibrations below 60 cm^-1 counted as 60): 458.4 J/(mol K)
Rotational constants (GHz): 1.599, 0.495, 0.429